**Reaction enthalpies from bond strengths, computed (gas phase, 298.15 K, bond dissociation enthalpies in kJ/mol, ±2 kJ/mol)**

C=CC=CCCO + BrBr → Br + C=CC=CCC(O)Br
Broken: H-C in C=CC=CCCO 405.1, Br-Br in BrBr 192.5
Formed: H-Br in Br 364.7, C-Br in C=CC=CCC(O)Br 295.6
ΔH = 597.6 - 660.3 = -62.7 kJ/mol